Computed enthalpies of isomers (isolated molecules, 298.15 K)

**C4H4F3NO2S (±0.5 kcal/mol)**

isomer,ΔH relative to the lowest isomer listed (kcal/mol)
NC(=O)C(=S)COC(F)(F)F,0.0
N#C[C@](O)(CS)OC(F)(F)F,8.1
N#C[C@](O)(S)COC(F)(F)F,13.7

**C15H14N4O5 (±0.3 kcal/mol)**

isomer,ΔH relative to the lowest isomer listed (kcal/mol)
C=Cc1cnc2c(c1)[C@H](C(=O)OC(=O)O)[C@H](Oc1cnn[nH]1)CC2,0.0
C=Cc1cnc2c(c1)[C@H](C(=O)OC(=O)O)[C@@H](Oc1cnn[nH]1)CC2,0.9

**C9H14O (±0.2 kcal/mol)**

isomer,ΔH relative to the lowest isomer listed (kcal/mol)
C#C/C=C\[C@H](O)C(C)(C)C,0.0
C#C/C=C/[C@H](O)C(C)(C)C,0.3

**C9H13BrFN3O5S (±0.3 kcal/mol)**

isomer,ΔH relative to the lowest isomer listed (kcal/mol)
CC(=O)N[C@]1(F)C[C@@](N)(C(=O)OC[N+](=O)[O-])CS[C@@H]1Br,0.0
CC(=O)N[C@]1(F)C[C@](N)(C(=O)OC[N+](=O)[O-])CS[C@@H]1Br,0.2
CC(=O)N[C@]1(F)C[C@](N)(C(=O)OC[N+](=O)[O-])CS[C@H]1Br,1.7

**C11H8F6O (±0.3 kcal/mol)**

isomer,ΔH relative to the lowest isomer listed (kcal/mol)
FC(F)(F)/C=C/OCc1ccc(C(F)(F)F)cc1,0.0
FC(F)(F)/C=C\OCc1ccc(C(F)(F)F)cc1,2.6

**C12H16O2 (±0.2 kcal/mol)**

isomer,ΔH relative to the lowest isomer listed (kcal/mol)
COC[C@H]1CC[C@@H]1Oc1ccccc1,0.0
COC[C@H]1CC[C@H]1Oc1ccccc1,2.1

**C8H14F2N2O2 (±0.6 kcal/mol)**

isomer,ΔH relative to the lowest isomer listed (kcal/mol)
CC(=O)N1CCCN[C@]1(CO)C(F)F,0.0
OCC[C@H]1C[C@@H](/C=N/O)N[C@@H]1C(F)F,42.0

**C15H23N3O5S (±1 kcal/mol)**

isomer,ΔH relative to the lowest isomer listed (kcal/mol)
COCC[C@H]1CC[C@@H](NC(=O)Nc2ccc(O)c(S(N)(=O)=O)c2)C1,0.0
COC(=O)[C@H](O)[C@]1([C@H](C)CO)CS[C@H](O)[C@H]1CCc1cncnn1,36.3